Conformers, calculated (gas phase, atoms numbered as in the SMILES, hydrogens last, machine-learned potential, ±0.1 kcal/mol)

CC(=O)CN(C)[C@H](C)N(C)c1nnon1

conformer,shape,energy above the lowest (kcal/mol)
1,C1-C2-C4-N5 -173°; C2-C4-N5-C6 69°; C4-N5-C7-C8 -36°; N5-C7-N9-C10 63°; C7-N9-C11-N12 28°,0.00
2,C1-C2-C4-N5 -172°; C2-C4-N5-C6 -165°; C4-N5-C7-C8 -161°; N5-C7-N9-C10 96°; C7-N9-C11-N12 22°,0.43
3,C1-C2-C4-N5 -175°; C2-C4-N5-C6 -66°; C4-N5-C7-C8 -173°; N5-C7-N9-C10 60°; C7-N9-C11-N12 -172°,0.58
4,C1-C2-C4-N5 -171°; C2-C4-N5-C6 -166°; C4-N5-C7-C8 -161°; N5-C7-N9-C10 98°; C7-N9-C11-N12 -165°,1.01
5,C1-C2-C4-N5 -55°; C2-C4-N5-C6 161°; C4-N5-C7-C8 74°; N5-C7-N9-C10 95°; C7-N9-C11-N12 20°,1.48

CN(C)[C@]1([N+](=O)[O-])[C@H](C(=O)[C@H]2CCCN2)O[C@@H]2CN[C@@]21CN

conformer,shape,energy above the lowest (kcal/mol)
1,C1-N2-C4-N5 -84°; N2-C4-N5-O6 -157°; C4-C8-C9-O10 93°; C8-C9-C11-C12 164°; N19-C20-C21-N22 46°,0.00
2,C1-N2-C4-N5 64°; N2-C4-N5-O6 -152°; C4-C8-C9-O10 39°; C8-C9-C11-C12 97°; N19-C20-C21-N22 -68°; hydrogen bond N15-H···O10 2.17 Å,0.12
3,C1-N2-C4-N5 74°; N2-C4-N5-O6 -158°; C4-C8-C9-O10 -43°; C8-C9-C11-C12 64°; N19-C20-C21-N22 -75°; hydrogen bond N15-H···O10 2.22 Å; hydrogen bond N19-H···O10 2.14 Å,0.75
4,C1-N2-C4-N5 74°; N2-C4-N5-O6 -158°; C4-C8-C9-O10 -44°; C8-C9-C11-C12 60°; N19-C20-C21-N22 -74°; hydrogen bond N19-H···O10 2.13 Å,0.80
5,C1-N2-C4-N5 65°; N2-C4-N5-O6 -144°; C4-C8-C9-O10 34°; C8-C9-C11-C12 -33°; N19-C20-C21-N22 -69°,3.44

CN(C)[C@]1([N+](=O)[O-])[C@H](C(=O)[C@@H]2CCCN2)O[C@H]2CN[C@]21CN

conformer,shape,energy above the lowest (kcal/mol)
1,C1-N2-C4-N5 40°; N2-C4-N5-O6 61°; C4-C8-C9-O10 49°; C8-C9-C11-C12 -70°; N19-C20-C21-N22 -50°; hydrogen bond N15-H···O10 2.13 Å,0.00
2,C1-N2-C4-N5 -179°; N2-C4-N5-O6 38°; C4-C8-C9-O10 49°; C8-C9-C11-C12 -66°; N19-C20-C21-N22 -53°; hydrogen bond N15-H···O10 2.22 Å; hydrogen bond N19-H···O7 2.25 Å,0.88
3,C1-N2-C4-N5 171°; N2-C4-N5-O6 -116°; C4-C8-C9-O10 42°; C8-C9-C11-C12 -66°; N19-C20-C21-N22 -53°; hydrogen bond N15-H···O10 2.19 Å,2.18
4,C1-N2-C4-N5 39°; N2-C4-N5-O6 -116°; C4-C8-C9-O10 36°; C8-C9-C11-C12 -164°; N19-C20-C21-N22 -56°; hydrogen bond N15-H···O16 2.30 Å,2.29
5,C1-N2-C4-N5 57°; N2-C4-N5-O6 -164°; C4-C8-C9-O10 -97°; C8-C9-C11-C12 77°; N19-C20-C21-N22 -55°; hydrogen bond N19-H···O6 2.01 Å,2.54

CN(C)[C@]1([N+](=O)[O-])[C@H](C(=O)[C@@H]2CCCN2)O[C@@H]2CN[C@]21CN

conformer,shape,energy above the lowest (kcal/mol)
1,C1-N2-C4-N5 53°; N2-C4-N5-O6 78°; C4-C8-C9-O10 65°; C8-C9-C11-C12 -77°; N19-C20-C21-N22 47°; hydrogen bond N15-H···O10 2.18 Å,0.00
2,C1-N2-C4-N5 -67°; N2-C4-N5-O6 -83°; C4-C8-C9-O10 -19°; C8-C9-C11-C12 -70°; N19-C20-C21-N22 53°; hydrogen bond N19-H···O7 2.26 Å,1.66
3,C1-N2-C4-N5 -65°; N2-C4-N5-O6 90°; C4-C8-C9-O10 -58°; C8-C9-C11-C12 -31°; N19-C20-C21-N22 54°; hydrogen bond N19-H···O6 2.24 Å,4.07
4,C1-N2-C4-N5 57°; N2-C4-N5-O6 -94°; C4-C8-C9-O10 41°; C8-C9-C11-C12 -56°; N19-C20-C21-N22 -26°; hydrogen bond N19-H···O7 2.29 Å,5.73